**Geometry, calculated (gas phase, Å, at the energy minimum)**

**C[S@@](=O)COC(=N)CC(=O)O, C5H9NO4S**

20
C5H9NO4S
O -0.490 -0.365 4.045
H -2.058 0.741 -1.753
O -0.254 -1.840 -0.488
H -0.959 1.581 2.343
H 1.294 -1.866 -2.953
O -1.102 0.704 0.006
C 0.882 -0.898 -2.681
C -0.392 -0.384 2.847
H 1.554 -0.337 -2.038
H 0.629 -0.339 -3.581
C -1.054 0.557 -1.385
H 0.765 1.364 2.594
C -0.112 0.934 2.117
S -0.635 -1.218 -1.786
N 1.158 1.025 -0.027
C 0.089 0.893 0.636
H 1.944 1.170 0.597
O -0.515 -1.510 2.160
H -0.319 1.216 -1.840
H -0.425 -1.429 1.188

Rotational constants (GHz): 1.868, 0.607, 0.537

**C=C(/C=C/CC(=O)O)c1ccc(Cl)cc1, C12H11ClO2**

26
C12H11ClO2
H -3.186 4.524 0.195
C 1.371 0.068 -0.853
C -2.503 1.510 0.953
C 1.915 -0.087 -2.121
C 0.519 -0.886 1.307
C 1.071 -1.569 2.324
H 1.973 -3.474 -2.271
C -0.605 0.018 1.563
C -1.366 0.599 0.630
O -1.476 3.179 -0.462
C 1.268 -2.317 -0.596
H 1.203 1.064 -0.468
H 0.688 -1.471 3.331
H -0.827 0.200 2.610
C 1.046 -1.043 -0.070
H -3.455 1.099 0.605
O -3.346 3.693 0.659
H -2.608 1.661 2.028
H -1.166 0.431 -0.420
H 1.003 -3.185 -0.008
H 2.173 0.773 -2.721
C 2.130 -1.366 -2.616
Cl 2.807 -1.566 -4.198
C 1.808 -2.487 -1.865
C -2.351 2.858 0.297
H 1.914 -2.226 2.167

Rotational constants (GHz): 0.829, 0.242, 0.195

**C=C(/C=C\CC(=O)O)c1ccc(Cl)cc1, C12H11ClO2**

26
C12H11ClO2
C 2.192 0.081 0.830
C 0.866 0.262 -2.456
H -1.769 -2.269 -1.320
H 2.024 0.322 3.464
O -0.101 0.849 -3.188
C 1.260 1.132 -1.289
C -2.808 -0.809 -0.144
C 1.069 0.143 2.990
H -0.307 0.239 -3.908
C -2.723 0.165 0.841
O 1.331 -0.812 -2.732
H -3.608 0.709 1.139
Cl -4.338 -1.144 -0.882
H -1.412 1.209 2.173
C -0.456 -1.230 0.031
C 2.320 0.518 -0.430
H 3.304 0.460 -0.876
C -0.341 -0.254 1.024
C -1.683 -1.512 -0.554
C 0.972 0.019 1.656
H 0.423 -1.766 -0.297
C -1.489 0.436 1.420
H 0.355 1.376 -0.737
H 1.625 2.072 -1.710
H 3.094 -0.255 1.327
H 0.200 0.057 3.626

Rotational constants (GHz): 0.692, 0.414, 0.289

**CC(C)(C)[C@@]1(CO)CCCC[C@H]1[C@@H](CO)CS(C)(=O)=O, C15H30O4S**

50
C15H30O4S
H -0.822 2.212 -2.276
O 1.346 -1.327 -3.160
H -1.003 3.117 1.777
H -1.591 -2.400 2.657
H 1.527 -0.331 2.269
C 0.051 0.494 -1.321
H -2.476 1.131 1.849
H 0.744 2.697 0.140
O 3.513 -0.798 -2.084
H 3.236 -0.101 -4.830
S 2.314 -0.346 -2.729
H 1.902 -1.975 1.786
C 0.478 1.886 0.824
C -0.168 2.473 2.073
C -1.074 -0.221 0.967
H -2.138 -0.242 2.863
H 0.550 3.104 2.599
H 2.150 0.814 -0.744
O -3.053 -1.634 0.952
H 1.410 1.400 1.104
O -0.420 0.856 -3.709
C -0.843 1.125 -2.386
H 0.071 -2.965 2.852
H 0.487 -3.383 0.648
C -2.291 -0.720 0.171
H 0.190 -2.289 -0.680
C -1.666 0.486 2.210
H -0.236 -0.089 -3.771
H -1.170 -3.001 0.208
C -0.170 -2.583 0.305
H -0.403 -1.411 3.520
H -3.806 -1.913 0.430
C -0.551 -2.085 2.677
H -0.047 -0.585 -1.414
H 3.499 1.357 -3.835
H -1.211 1.807 3.837
H -1.344 1.552 -0.123
C 1.514 0.834 -1.623
H 1.884 1.050 -4.571
H 0.133 0.786 3.379
C -0.696 1.372 2.979
H -1.980 -1.193 -0.763
C 2.777 0.605 -4.142
H -2.909 0.149 -0.080
H 1.796 -0.731 0.565
C 1.355 -1.077 1.497
H 1.611 1.814 -2.092
C -0.465 0.926 0.084
C -0.126 -1.447 1.344
H -1.876 0.798 -2.233

Rotational constants (GHz): 0.483, 0.209, 0.204

**CC[C@@H]1CCNC1, C6H13N**

20
C6H13N
C -2.422 -0.659 0.527
C -0.262 0.408 -0.269
H -1.674 -0.645 -1.489
H -0.760 -1.669 -0.402
H 2.456 -0.746 -0.269
C -1.276 -0.707 -0.474
H -2.059 -0.769 1.549
C 0.908 0.379 -1.283
H 0.522 -0.708 1.406
C 2.171 0.305 -0.421
H -2.949 0.294 0.463
C 0.441 0.346 1.094
H -3.144 -1.454 0.344
N 1.744 0.943 0.821
H 3.019 0.829 -0.857
H 0.831 -0.473 -1.958
H -0.777 1.367 -0.346
H -0.083 0.894 1.875
H 2.399 0.781 1.574
H 0.913 1.284 -1.886

Rotational constants (GHz): 5.499, 1.749, 1.455